Computed electron affinities of radicals (gas phase, 298.15 K, from a machine-learned potential, ±0.8 kcal/mol):

{"radical": "CC(C)C1(C(C)C(C)(C)C)CC(C[NH])(C(C)(C)C)Cc2cnsc21", "anion": "CC(C)C1(C(C)C(C)(C)C)CC(C[NH-])(C(C)(C)C)Cc2cnsc21", "electron_affinity_kcal_per_mol": 30.5}
{"radical": "C[Si](C)(C)C1=N[N]c2c1ccc(S(N)(=O)=O)c2C(=CN)CCO", "anion": "C[Si](C)(C)c1n[n-]c2c(C(=CN)CCO)c(S(N)(=O)=O)ccc12", "electron_affinity_kcal_per_mol": 85.2}
{"radical": "C[Si](C)(C)c1n[nH]c2c(C(=C[NH])CCO)c(S(N)(=O)=O)ccc12", "anion": "C[Si](C)(C)c1n[nH]c2c(C(=C[NH-])CCO)c(S(N)(=O)=O)ccc12", "electron_affinity_kcal_per_mol": 54.0}
{"radical": "C[Si](C)(C)c1n[nH]c2c(C(=CN)CCO)c(S([NH])(=O)=O)ccc12", "anion": "C[Si](C)(C)c1n[nH]c2c(C(=CN)CCO)c(S([NH-])(=O)=O)ccc12", "electron_affinity_kcal_per_mol": 88.5}